Enthalpies of isomers, computed (gas phase, 298.15 K):

C10H21N3 (±1 kJ/mol):

isomer: enthalpy above the lowest of these (kJ/mol)
- C1CNC[C@@H]2CCNCC[C@H]2NC1: 0
- C1CNC[C@@H]2CCNCC[C@@H]2NC1: 3

C9H15NO4Si (±1 kJ/mol):

- C[Si](C)(C)[C@@H]1C(=O)NC(=O)[C@H]1CC(=O)O: 0
- C[Si](C)(C)[C@@H]1C(=O)NC(=O)[C@@H]1CC(=O)O: 7

C13H16N2O2 (±3 kJ/mol):

- NC(=O)N1CC[C@@H](Cc2ccccc2)CC1=O: 0
- CC(=O)N[C@@H]1CCN(c2ccccc2)C(=O)C1: 61

C10H11BrO2S (±1 kJ/mol):

- CS(=O)(=O)C/C=C/c1cccc(Br)c1: 0
- CS(=O)(=O)C/C=C\c1cccc(Br)c1: 8

C20H31NS (±4 kJ/mol):

- C[C@@H](c1cccc(C(C)(C)C)c1)[C@@H]1CCCC[C@H]2NCS[C@@H]12: 0
- c1ccc(SC[C@@H]2CCCN[C@H]2CCCC2CCCC2)cc1: 19
- CC(C)c1csc(/C=C/[C@]23CCCCC[C@H]2CCCCC3)n1: 42

C6H9ClO4 (±2 kJ/mol):

- O=C(O)CCC(=O)C[C@@H](O)Cl: 0
- O=C(O)CCC(=O)[C@@H](O)CCl: 20
- O=C(O)C[C@@H](O)CC(=O)CCl: 27
- O=C(CCl)OC(=O)CCCO: 61
- COC(=O)CC(=O)[C@@H](O)CCl: 74
- COC(=O)[C@@H](O)C(=O)CCCl: 82